Conformers (computed, isolated molecules, atoms numbered as in the SMILES, hydrogens last, machine-learned potential, ±0.1 kcal/mol)

CC[C@H]1C[C@H](C(C)=O)CO1

conformer	shape	relative energy (kcal/mol)
1	C1-C2-C3-C4 -180°; C4-C5-C6-C7 170°	0.00
2	C1-C2-C3-C4 -179°; C4-C5-C6-C7 90°	0.36
3	C1-C2-C3-C4 179°; C4-C5-C6-C7 89°	0.42
4	C1-C2-C3-C4 64°; C4-C5-C6-C7 92°	0.62
5	C1-C2-C3-C4 -57°; C4-C5-C6-C7 177°	1.27

CC/C=C/[C@H](C=O)C(C)(C)C

conformer	shape	relative energy (kcal/mol)
1	C1-C2-C3-C4 -118°; C3-C4-C5-C6 -117°; C4-C5-C6-O7 130°; C4-C5-C8-C9 60°	0.00
2	C1-C2-C3-C4 0°; C3-C4-C5-C6 -115°; C4-C5-C6-O7 128°; C4-C5-C8-C9 -61°	0.04
3	C1-C2-C3-C4 -117°; C3-C4-C5-C6 33°; C4-C5-C6-O7 -119°; C4-C5-C8-C9 62°	0.51
4	C1-C2-C3-C4 118°; C3-C4-C5-C6 33°; C4-C5-C6-O7 -121°; C4-C5-C8-C9 -56°	0.59